Computed bond dissociation enthalpy by substituent (gas phase, 298.15 K, ±2 kJ/mol):

{"substituent": "2-hydroxyethyl", "molecule": "O=CC(CCO)COC(F)(F)F", "product": "O=[C]C(CCO)COC(F)(F)F + [H]", "bond_dissociation_enthalpy_kj_per_mol": 373.0}
{"substituent": "aminomethyl", "molecule": "NCC(C=O)COC(F)(F)F", "product": "NCC([C]=O)COC(F)(F)F + [H]", "bond_dissociation_enthalpy_kj_per_mol": 377.4}
{"substituent": "H", "molecule": "O=CCCOC(F)(F)F", "product": "O=[C]CCOC(F)(F)F + [H]", "bond_dissociation_enthalpy_kj_per_mol": 377.5}
{"substituent": "4-pyridyl", "molecule": "O=CC(COC(F)(F)F)c1ccncc1", "product": "O=[C]C(COC(F)(F)F)c1ccncc1 + [H]", "bond_dissociation_enthalpy_kj_per_mol": 380.3}
{"substituent": "cyano", "molecule": "N#CC(C=O)COC(F)(F)F", "product": "N#CC([C]=O)COC(F)(F)F + [H]", "bond_dissociation_enthalpy_kj_per_mol": 385.2}